## Bonds broken and formed, calculated (isolated molecules, 298.15 K, bond dissociation enthalpies in kJ/mol, from a machine-learned potential, ±2 kJ/mol)

CC(C)N1CCN(C=O)CC1 + CCl (chloromethane) -> C (methane) + CC(C)N1CCN(C=O)C(Cl)C1; broken H-C in CC(C)N1CCN(C=O)CC1 394, C-Cl in CCl (chloromethane) 350; formed H-C in C (methane) 438, C-Cl in CC(C)N1CCN(C=O)C(Cl)C1 336; ΔH 744 - 774 = -30 kJ/mol